Computed bonds broken and formed (isolated molecules, 298.15 K, bond dissociation enthalpies in kJ/mol, ±1.9 kJ/mol):

O=CC=CC=CBr + O → OC=CC=CBr + C=O; broken C-C in O=CC=CC=CBr 411, O-H in O 496; formed C-O in OC=CC=CBr 461, C-H in C=O 368; ΔH 907 - 829 = 78 kJ/mol